Reaction thermochemistry (calculated, gas phase, 298.15 K, from a machine-learned potential, ±0.8 kcal/mol)

reaction,type,reaction enthalpy (kcal/mol),Gibbs energy of reaction (kcal/mol)
CN(C)c1ccc(O)cn1 + O[N+](=O)[O-] → CN(C)c1ccc(O)c([N+](=O)[O-])n1 + O,nitration of the aromatic ring with nitric acid,-34.8,-32.9
N#Cc1ccc(C=C=Cc2ccc(N)cc2)cc1 + Cl → N#Cc1ccc(C(Cl)C=Cc2ccc(N)cc2)cc1,addition of hydrogen chloride to the C=C bond,-20.3,-9.5
CSC=CCCN + ClCl → NCCC=CSCCl + Cl,chlorination of a saturated carbon,-27.1,-26.4